## Computed bonds broken and formed (isolated molecules, 298.15 K, bond dissociation enthalpies in kcal/mol, machine-learned potential, ±0.7 kcal/mol)

CC(C[Si](C)(C)C)C1CCCCC1 + hydrogen peroxide, OO -> CC(O)C[Si](C)(C)C + cyclohexanol, OC1CCCCC1: ΔH -56.6 kcal/mol
  broken: C-C in CC(C[Si](C)(C)C)C1CCCCC1 83.3, O-O in hydrogen peroxide, OO 50.1
  formed: C-O in CC(O)C[Si](C)(C)C 93.9, C-O in cyclohexanol, OC1CCCCC1 96.1

CC(Cc1onnc1OC(F)(F)F)c1cccc(C(=O)O)c1 + methane, C -> ethane, CC + O=C(O)c1cccc(CCc2onnc2OC(F)(F)F)c1: ΔH 4.1 kcal/mol
  broken: C-C in CC(Cc1onnc1OC(F)(F)F)c1cccc(C(=O)O)c1 79.6, C-H in methane, C 104.7
  formed: C-C in ethane, CC 90.0, C-H in O=C(O)c1cccc(CCc2onnc2OC(F)(F)F)c1 90.2